Reaction energies, computed (isolated molecules, 298.15 K, from a machine-learned potential, ±0.9 kcal/mol)

| reaction | type | heat of reaction (kcal/mol) | Gibbs energy of reaction (kcal/mol) |
| --- | --- | --- | --- |
| CC(=O)Oc1nc2ccc(C(C)=O)cc2[nH]1 + C#N ⇌ CC(=O)Oc1nc2ccc(C(C)(O)C#N)cc2[nH]1 | addition of hydrogen cyanide to the carbonyl group | -7.3 | 4.2 |
| CC(=O)Oc1nc2ccc(C(C)=O)cc2[nH]1 + CO ⇌ COC(C)(O)c1ccc2nc(OC(C)=O)[nH]c2c1 | addition of methanol to the carbonyl group | -5.7 | 7.5 |
| CC(=O)Oc1nc2ccc(C(C)=O)cc2[nH]1 + ClCl ⇌ CC(=O)Oc1nc2cc(Cl)c(C(C)=O)cc2[nH]1 + Cl | chlorination of the aromatic ring | -24.1 | -23.4 |
| CC(=O)Oc1nc2ccc(C(C)=O)cc2[nH]1 + O[N+](=O)[O-] ⇌ CC(=O)Oc1nc2c([N+](=O)[O-])cc(C(C)=O)cc2[nH]1 + O | nitration of the aromatic ring with nitric acid | -25.5 | -24.1 |
| CC(=O)Oc1nc2ccc(C(C)=O)cc2[nH]1 + O ⇌ CC(=O)O + CC(=O)c1ccc2nc(O)[nH]c2c1 | hydrolysis of the C(=O)-O bond | -5.5 | -7.0 |
| CC(=O)Oc1nc2ccc(C(C)=O)cc2[nH]1 + [H][H] ⇌ CC(=O)Oc1nc2ccc(C(C)O)cc2[nH]1 | hydrogenation of the C=O bond | -11.2 | -2.5 |
| CC(=O)Oc1nc2ccc(C(C)=O)cc2[nH]1 + O ⇌ CC(=O)Oc1nc2ccc(C(C)(O)O)cc2[nH]1 | hydration of the carbonyl group | -2.2 | 9.6 |
| CC(=O)Oc1nc2ccc(C(C)=O)cc2[nH]1 + ClCl ⇌ CC(=O)Oc1nc2ccc(C(C)=O)c(Cl)c2[nH]1 + Cl | chlorination of the aromatic ring | -24.7 | -23.9 |